**Conformers (calculated, isolated molecules, atoms numbered as in the SMILES, hydrogens last, machine-learned potential, ±0.1 kcal/mol)**

**C=C(C)[C@@H]1O[C@@H]1Cc1ccccc1**

| conformer | shape | energy above the lowest (kcal/mol) |
| --- | --- | --- |
| 1 | C1-C2-C4-O5 -4°; O5-C6-C7-C8 -163°; C6-C7-C8-C9 102° | 0.00 |
| 2 | C1-C2-C4-O5 -2°; O5-C6-C7-C8 -165°; C6-C7-C8-C9 -84° | 0.05 |
| 3 | C1-C2-C4-O5 -8°; O5-C6-C7-C8 78°; C6-C7-C8-C9 114° | 0.70 |
| 4 | C1-C2-C4-O5 177°; O5-C6-C7-C8 -173°; C6-C7-C8-C9 82° | 2.20 |
| 5 | C1-C2-C4-O5 168°; O5-C6-C7-C8 -170°; C6-C7-C8-C9 -79° | 2.27 |

**C=C(C)[C@@H]1O[C@@H]1Cl**

| conformer | shape | energy above the lowest (kcal/mol) |
| --- | --- | --- |
| 1 | C1-C2-C4-O5 -9° | 0.00 |
| 2 | C1-C2-C4-O5 -173° | 0.75 |

**C=C(C)[C@@H]1O[C@H]1Cl**

| conformer | shape | energy above the lowest (kcal/mol) |
| --- | --- | --- |
| 1 | C1-C2-C4-O5 0° | 0.00 |
| 2 | C1-C2-C4-O5 112° | 1.53 |

**C=C(C)[C@@H]1O[C@@H]1N**

| conformer | shape | energy above the lowest (kcal/mol) |
| --- | --- | --- |
| 1 | C1-C2-C4-O5 -5°; O5-C6-N7-H15 79° | 0.00 |
| 2 | C1-C2-C4-O5 127°; O5-C6-N7-H15 79° | 1.71 |

**C=C(C)[C@@H]1O[C@@H]1N(C)C**

| conformer | shape | energy above the lowest (kcal/mol) |
| --- | --- | --- |
| 1 | C1-C2-C4-O5 -164°; O5-C6-N7-C8 -157° | 0.00 |
| 2 | C1-C2-C4-O5 5°; O5-C6-N7-C8 -158° | 0.79 |
| 3 | C1-C2-C4-O5 -17°; O5-C6-N7-C8 79° | 1.64 |

**C=C(C)[C@@H]1O[C@H]1N(C)C**

| conformer | shape | energy above the lowest (kcal/mol) |
| --- | --- | --- |
| 1 | C1-C2-C4-O5 -2°; O5-C6-N7-C8 -79° | 0.00 |
| 2 | C1-C2-C4-O5 -1°; O5-C6-N7-C8 162° | 1.07 |
| 3 | C1-C2-C4-O5 1°; O5-C6-N7-C8 49° | 1.09 |
| 4 | C1-C2-C4-O5 114°; O5-C6-N7-C8 162° | 2.63 |
| 5 | C1-C2-C4-O5 119°; O5-C6-N7-C8 51° | 3.05 |